Vibrations (calculated, gas phase, harmonic)

**CSC[C@H](C)[C@H]1CCC[C@@H](NCc2ncncn2)CC[C@H]1N(C)C, C18H33N5S**

Frequencies (harmonic, cm-1): 20, 27, 27, 43, 58, 60, 78, 100, 108, 109, 143, 155, 166, 171, 179, 197, 201, 219, 233, 247, 258, 263, 273, 290, 304, 324, 331, 344, 349, 381, 402, 403, 431, 443, 464, 474, 501, 518, 543, 587, 651, 684, 703, 729, 736, 772, 782, 790, 803, 828, 838, 858, 859, 874, 901, 913, 940, 968, 973, 978, 992, 1002, 1011, 1016, 1027, 1031, 1044, 1045, 1067, 1080, 1094, 1096, 1118, 1123, 1132, 1137, 1150, 1158, 1163, 1174, 1184, 1189, 1199, 1213, 1224, 1236, 1254, 1261, 1267, 1280, 1287, 1302, 1304, 1314, 1329, 1339, 1345, 1349, 1350, 1356, 1368, 1386, 1388, 1392, 1393, 1398, 1404, 1410, 1424, 1425, 1427, 1444, 1470, 1475, 1476, 1477, 1481, 1484, 1489, 1490, 1492, 1493, 1500, 1500, 1506, 1509, 1512, 1517, 1519, 1526, 1590, 1615, 2924, 2944, 2960, 2996, 3003, 3010, 3019, 3021, 3028, 3031, 3033, 3035, 3042, 3049, 3055, 3057, 3062, 3063, 3069, 3072, 3080, 3084, 3091, 3103, 3111, 3116, 3118, 3130, 3139, 3140, 3190, 3193, 3514
Zero-point energy: 318.4 kcal/mol
Entropy at 298.15 K (vibrations below 60 cm^-1 counted as 60): 712.3 J/(mol K)
Rotational constants (GHz): 0.428, 0.080, 0.073

**CSC[C@H](C)[C@@H]1CCC[C@H](NCc2ncncn2)CC[C@H]1N(C)C, C18H33N5S**

Frequencies (harmonic, cm-1): 14, 24, 31, 43, 53, 66, 82, 93, 112, 124, 131, 137, 157, 163, 176, 187, 215, 234, 249, 265, 270, 272, 278, 292, 299, 314, 328, 341, 348, 373, 385, 423, 435, 454, 458, 481, 512, 520, 582, 602, 625, 646, 703, 724, 738, 765, 778, 785, 790, 819, 840, 868, 873, 878, 890, 930, 952, 969, 976, 979, 985, 1003, 1010, 1016, 1026, 1039, 1045, 1066, 1071, 1071, 1080, 1108, 1119, 1120, 1129, 1132, 1147, 1148, 1164, 1176, 1184, 1188, 1191, 1204, 1219, 1233, 1239, 1256, 1268, 1280, 1285, 1295, 1309, 1314, 1316, 1326, 1335, 1352, 1358, 1365, 1372, 1380, 1384, 1390, 1394, 1398, 1407, 1411, 1418, 1422, 1425, 1444, 1470, 1472, 1475, 1477, 1485, 1489, 1492, 1492, 1495, 1499, 1502, 1506, 1508, 1512, 1518, 1520, 1527, 1530, 1591, 1615, 2938, 2945, 2964, 2994, 2997, 3005, 3013, 3018, 3033, 3036, 3040, 3043, 3044, 3048, 3051, 3052, 3061, 3063, 3072, 3079, 3084, 3089, 3102, 3104, 3110, 3117, 3118, 3131, 3133, 3144, 3189, 3192, 3521
Zero-point energy: 318.5 kcal/mol
Entropy at 298.15 K (vibrations below 60 cm^-1 counted as 60): 710.4 J/(mol K)
Rotational constants (GHz): 0.476, 0.079, 0.073

**OB(O)[C@H]1CC[C@H]1c1cccs1, C8H11BO2S**

Frequencies (harmonic, cm-1): 32, 62, 77, 113, 166, 193, 242, 282, 335, 420, 471, 489, 558, 572, 626, 642, 659, 671, 713, 745, 749, 760, 848, 858, 879, 915, 919, 940, 986, 1014, 1029, 1036, 1056, 1071, 1084, 1100, 1164, 1197, 1216, 1246, 1263, 1266, 1275, 1280, 1367, 1386, 1411, 1425, 1486, 1494, 1513, 1572, 3042, 3060, 3065, 3074, 3118, 3131, 3210, 3225, 3256, 3783, 3853
Zero-point energy: 115.3 kcal/mol
Entropy at 298.15 K (vibrations below 60 cm^-1 counted as 60): 441.6 J/(mol K)
Rotational constants (GHz): 1.388, 0.591, 0.523

**OB(O)[C@H]1CC[C@@H]1c1cccs1, C8H11BO2S**

Frequencies (harmonic, cm-1): 16, 46, 83, 103, 136, 186, 233, 293, 334, 387, 468, 507, 538, 562, 583, 599, 628, 664, 706, 740, 755, 785, 842, 858, 880, 916, 931, 954, 974, 996, 1032, 1042, 1045, 1081, 1100, 1102, 1161, 1198, 1225, 1253, 1259, 1268, 1273, 1293, 1373, 1390, 1415, 1422, 1487, 1490, 1511, 1582, 3030, 3044, 3065, 3074, 3121, 3137, 3213, 3226, 3256, 3840, 3848
Zero-point energy: 115.2 kcal/mol
Entropy at 298.15 K (vibrations below 60 cm^-1 counted as 60): 446.1 J/(mol K)
Rotational constants (GHz): 1.406, 0.573, 0.433

**C=CC[C@@H]1CC[C@H]([C@H]2CO2)CC1, C11H18O**

Frequencies (harmonic, cm-1): 46, 60, 71, 96, 161, 175, 231, 260, 289, 337, 368, 396, 433, 444, 489, 524, 623, 658, 795, 813, 822, 856, 882, 905, 925, 933, 945, 962, 972, 995, 1018, 1024, 1058, 1073, 1098, 1104, 1117, 1123, 1158, 1174, 1181, 1204, 1205, 1244, 1283, 1290, 1293, 1305, 1323, 1329, 1340, 1351, 1363, 1376, 1391, 1393, 1408, 1458, 1470, 1484, 1488, 1495, 1497, 1508, 1534, 1694, 2983, 3011, 3013, 3018, 3022, 3024, 3042, 3058, 3067, 3068, 3079, 3082, 3106, 3132, 3132, 3143, 3200, 3232
Zero-point energy: 169.7 kcal/mol
Entropy at 298.15 K (vibrations below 60 cm^-1 counted as 60): 455.3 J/(mol K)
Rotational constants (GHz): 2.075, 0.441, 0.416